# Computed bond strengths (isolated molecules, 298.15 K, ±1.8 kJ/mol)

## CC(F)CN(C)C

bond	radicals formed	bond dissociation enthalpy (kJ/mol)
C-N	C[N]CC(C)F + [CH3]	322.7
C-N	[CH2]C(C)F + C[N]C	332.4
C-C	C[CH]F + [CH2]N(C)C	342.3
C-H	CC(F)[CH]N(C)C + [H]	376.8
C-H	[CH2]N(C)CC(C)F + [H]	383.5
C-C	[CH3] + CN(C)C[CH]F	385.5
C-H	C[C](F)CN(C)C + [H]	407.0
C-H	[CH2]C(F)CN(C)C + [H]	430.7
C-F	C[CH]CN(C)C + [F]	476.0

## NCc1ccc[nH]1

bond	radicals formed	bond dissociation enthalpy (kJ/mol)
C-N	[NH2] + [CH2]c1ccc[nH]1	302.0
C-H	N[CH]c1ccc[nH]1 + [H]	347.9
N-H	NCC1=CC=C[N]1 + [H]	391.4
N-H	[NH]Cc1ccc[nH]1 + [H]	419.6
C-C	[CH2]N + [c]1ccc[nH]1	437.3
C-H	NCc1c[c]c[nH]1 + [H]	498.5
C-H	NCc1[c]cc[nH]1 + [H]	498.7
C-H	NCc1cc[c][nH]1 + [H]	500.0

## CNOC(C)=O

bond	radicals formed	bond dissociation enthalpy (kJ/mol)
N-O	C[NH] + CC([O])=O	237.5
C-O	CN[O] + C[C]=O	288.5
C-N	[CH3] + CC(=O)O[NH]	310.1
N-H	C[N]OC(C)=O + [H]	362.8
C-C	CNO[C]=O + [CH3]	394.9
C-H	[CH2]NOC(C)=O + [H]	403.5
C-H	[CH2]C(=O)ONC + [H]	412.6